## Reaction enthalpies from bond strengths (calculated, gas phase, 298.15 K, bond dissociation enthalpies in kcal/mol, ±0.5 kcal/mol)

C=NC(=O)CCC + C (methane) -> CCCC (butane) + C=NC=O
Broken: C-C in C=NC(=O)CCC 70.6, C-H in C (methane) 104.7
Formed: C-C in CCCC (butane) 89.4, C-H in C=NC=O 73.6
ΔH = 175.3 - 163.0 = 12.3 kcal/mol

C=NC(=O)CCC#N + C (methane) -> C=NC(C)=O + CCC#N
Broken: C-C in C=NC(=O)CCC#N 71.0, C-H in C (methane) 104.7
Formed: C-C in C=NC(C)=O 71.0, C-H in CCC#N 102.9
ΔH = 175.7 - 173.9 = 1.8 kcal/mol